**Calculated conformers (isolated molecules, atoms numbered as in the SMILES, hydrogens last, ±0.4 kJ/mol)**

**CCOC[C@@]12CSC[C@H]1N(CN)C[C@H](O)[C@@H]2C**

{"conformer": "1", "shape": "C1-C2-O3-C4 179°; C2-O3-C4-C5 -178°; O3-C4-C5-C6 73°; C9-N10-C11-N12 -60°; N10-C11-N12-H32 61°; C4 on C5 axial; C6 on C5 equatorial; C8 on C9 equatorial; C11 on N10 equatorial; O15 on C14 equatorial; C17 on C16 axial", "relative_energy_kj_per_mol": 0.00}
{"conformer": "2", "shape": "C1-C2-O3-C4 179°; C2-O3-C4-C5 -179°; O3-C4-C5-C6 71°; C9-N10-C11-N12 -58°; N10-C11-N12-H32 -88°; C4 on C5 axial; C6 on C5 equatorial; C8 on C9 equatorial; C11 on N10 equatorial; O15 on C14 equatorial; C17 on C16 axial", "relative_energy_kj_per_mol": 3.40}
{"conformer": "3", "shape": "C1-C2-O3-C4 -180°; C2-O3-C4-C5 -179°; O3-C4-C5-C6 65°; C9-N10-C11-N12 -65°; N10-C11-N12-H32 93°; hydrogen bond O15-H···N12 1.96 Å", "relative_energy_kj_per_mol": 6.32}
{"conformer": "4", "shape": "C1-C2-O3-C4 -78°; C2-O3-C4-C5 180°; O3-C4-C5-C6 71°; C9-N10-C11-N12 171°; N10-C11-N12-H32 169°; C4 on C5 axial; C6 on C5 equatorial; C8 on C9 equatorial; C11 on N10 equatorial; O15 on C14 equatorial; C17 on C16 axial", "relative_energy_kj_per_mol": 9.04}
{"conformer": "5", "shape": "C1-C2-O3-C4 84°; C2-O3-C4-C5 -168°; O3-C4-C5-C6 66°; C9-N10-C11-N12 -65°; N10-C11-N12-H32 92°; hydrogen bond O15-H···N12 1.95 Å", "relative_energy_kj_per_mol": 11.03}

**CCOC[C@@H]1[C@@H](B(O)O)CCN[C@H]1OC[C@@]1(CF)O[C@@]1(Cl)C(=O)O**

{"conformer": "1", "shape": "C1-C2-O3-C4 -79°; C2-O3-C4-C5 165°; O3-C4-C5-C6 50°; C5-C6-B7-O8 114°; C6-B7-O8-H34 179°; hydrogen bond O9-H···O3 1.91 Å; hydrogen bond O24-H···N12 1.82 Å", "relative_energy_kj_per_mol": 0.00}
{"conformer": "2", "shape": "C1-C2-O3-C4 -179°; C2-O3-C4-C5 179°; O3-C4-C5-C6 71°; C5-C6-B7-O8 -154°; C6-B7-O8-H34 -177°; C4 on C5 axial; B7 on C6 axial; O14 on C13 axial; hydrogen bond O9-H···O14 1.78 Å", "relative_energy_kj_per_mol": 8.40}
{"conformer": "3", "shape": "C1-C2-O3-C4 -177°; C2-O3-C4-C5 -81°; O3-C4-C5-C6 -61°; C5-C6-B7-O8 70°; C6-B7-O8-H34 -4°", "relative_energy_kj_per_mol": 24.97}
{"conformer": "4", "shape": "C1-C2-O3-C4 180°; C2-O3-C4-C5 -178°; O3-C4-C5-C6 -165°; C5-C6-B7-O8 -151°; C6-B7-O8-H34 3°; C4 on C5 equatorial; B7 on C6 equatorial; O14 on C13 equatorial", "relative_energy_kj_per_mol": 41.59}
{"conformer": "5", "shape": "C1-C2-O3-C4 -179°; C2-O3-C4-C5 180°; O3-C4-C5-C6 -53°; C5-C6-B7-O8 -129°; C6-B7-O8-H34 9°; hydrogen bond O9-H···O23 2.06 Å", "relative_energy_kj_per_mol": 47.01}

**CCOC[C@@H]1[C@@H](OC[C@@]2(CF)O[C@]2(Cl)C(=O)O)NCC[C@@H]1B(O)O**

{"conformer": "1", "shape": "C1-C2-O3-C4 65°; C2-O3-C4-C5 163°; O3-C4-C5-C6 165°; C5-C6-O7-C8 -163°; C6-O7-C8-C9 140°; C4 on C5 equatorial; O7 on C6 equatorial; B22 on C21 axial; hydrogen bond O17-H···O12 2.13 Å; hydrogen bond O23-H···O3 1.84 Å", "relative_energy_kj_per_mol": 0.00}
{"conformer": "2", "shape": "C1-C2-O3-C4 177°; C2-O3-C4-C5 173°; O3-C4-C5-C6 59°; C5-C6-O7-C8 -164°; C6-O7-C8-C9 168°; C4 on C5 equatorial; O7 on C6 equatorial; B22 on C21 axial", "relative_energy_kj_per_mol": 17.56}
{"conformer": "3", "shape": "C1-C2-O3-C4 180°; C2-O3-C4-C5 -169°; O3-C4-C5-C6 176°; C5-C6-O7-C8 -176°; C6-O7-C8-C9 -177°; C4 on C5 axial; O7 on C6 axial; B22 on C21 equatorial", "relative_energy_kj_per_mol": 23.37}
{"conformer": "4", "shape": "C1-C2-O3-C4 -179°; C2-O3-C4-C5 74°; O3-C4-C5-C6 159°; C5-C6-O7-C8 -167°; C6-O7-C8-C9 82°; C4 on C5 equatorial; O7 on C6 equatorial; B22 on C21 axial", "relative_energy_kj_per_mol": 39.39}
{"conformer": "5", "shape": "C1-C2-O3-C4 -178°; C2-O3-C4-C5 179°; O3-C4-C5-C6 -87°; C5-C6-O7-C8 -169°; C6-O7-C8-C9 76°; C4 on C5 equatorial; O7 on C6 equatorial; B22 on C21 axial", "relative_energy_kj_per_mol": 44.89}